Conformers, calculated (gas phase, atoms numbered as in the SMILES, hydrogens last, from a machine-learned potential, ±0.4 kJ/mol)

CO[C@@H]1CC[C@H](C2CC2)C1=O

conformer: shape, relative energy (kJ/mol)
1: C1-O2-C3-C4 -175°; C5-C6-C7-C8 -42°, 0.0
2: C1-O2-C3-C4 -173°; C5-C6-C7-C8 86°, 0.3
3: C1-O2-C3-C4 -174°; C5-C6-C7-C8 -154°, 0.8
4: C1-O2-C3-C4 -163°; C5-C6-C7-C8 -88°, 2.4
5: C1-O2-C3-C4 -163°; C5-C6-C7-C8 90°, 3.7

N#C[C@@H](O)C(=O)Cc1ccc([N+](=O)[O-])cc1

1: C2-C3-O4-H18 120°; C2-C3-C5-O6 -127°; C3-C5-C7-C8 51°; C5-C7-C8-C9 77°; C10-C11-N12-O13 1°; hydrogen bond O4-H···O6 1.99 Å, 0.0
2: C2-C3-O4-H18 118°; C2-C3-C5-O6 -125°; C3-C5-C7-C8 -121°; C5-C7-C8-C9 -80°; C10-C11-N12-O13 179°; hydrogen bond O4-H···O6 2.00 Å, 2.8
3: C2-C3-O4-H18 111°; C2-C3-C5-O6 -118°; C3-C5-C7-C8 -163°; C5-C7-C8-C9 -88°; C10-C11-N12-O13 179°; hydrogen bond O4-H···O6 2.01 Å, 4.9
4: C2-C3-O4-H18 113°; C2-C3-C5-O6 -120°; C3-C5-C7-C8 -173°; C5-C7-C8-C9 93°; C10-C11-N12-O13 180°; hydrogen bond O4-H···O6 2.00 Å, 5.0

C/N=C(/CP(C)C)C1CCC1

1: N2-C3-C4-P5 102°; C3-C4-P5-C6 -173°; N2-C3-C8-C9 173°, 0.0
2: N2-C3-C4-P5 108°; C3-C4-P5-C6 -74°; N2-C3-C8-C9 169°, 1.0
3: N2-C3-C4-P5 87°; C3-C4-P5-C6 38°; N2-C3-C8-C9 168°, 4.7
4: N2-C3-C4-P5 -104°; C3-C4-P5-C6 74°; N2-C3-C8-C9 -71°, 6.5
5: N2-C3-C4-P5 -77°; C3-C4-P5-C6 -30°; N2-C3-C8-C9 59°, 7.1

C/N=C(\CP(C)C)C1CCC1

1: N2-C3-C4-P5 -80°; C3-C4-P5-C6 -70°; N2-C3-C8-C9 -103°, 0.0
2: N2-C3-C4-P5 -109°; C3-C4-P5-C6 169°; N2-C3-C8-C9 75°, 1.4
3: N2-C3-C4-P5 92°; C3-C4-P5-C6 48°; N2-C3-C8-C9 -26°, 1.6
4: N2-C3-C4-P5 83°; C3-C4-P5-C6 168°; N2-C3-C8-C9 65°, 2.2

C[P@@](CF)c1c(NO)c(Br)nc(NCN)c1NCN

1: C1-P2-C3-F4 -103°; C1-P2-C5-C6 -61°; C5-C6-N7-O8 103°; C6-N7-O8-H26 60°; N11-C12-N13-C14 -2°; hydrogen bond N13-H···N19 1.95 Å, 0.0
2: C1-P2-C3-F4 40°; C1-P2-C5-C6 -51°; C5-C6-N7-O8 96°; C6-N7-O8-H26 108°; N11-C12-N13-C14 17°, 13.7
3: C1-P2-C3-F4 48°; C1-P2-C5-C6 145°; C5-C6-N7-O8 -83°; C6-N7-O8-H26 105°; N11-C12-N13-C14 7°; hydrogen bond N13-H···N19 2.01 Å, 15.1
4: C1-P2-C3-F4 34°; C1-P2-C5-C6 125°; C5-C6-N7-O8 105°; C6-N7-O8-H26 108°; N11-C12-N13-C14 -136°, 24.9
5: C1-P2-C3-F4 -79°; C1-P2-C5-C6 128°; C5-C6-N7-O8 102°; C6-N7-O8-H26 109°; N11-C12-N13-C14 -13°, 28.0

NC(=O)Cc1c(S)nnc2cc3c(cc12)CCC[C@@H](B(O)O)O3

1: H24-N1-C2-O3 173°; N1-C2-C4-C5 75°; C2-C4-C5-C6 -101°; C5-C6-S7-H28 175°; C18-C19-B20-O21 125°, 0.0
2: H24-N1-C2-O3 -7°; N1-C2-C4-C5 -76°; C2-C4-C5-C6 101°; C5-C6-S7-H28 -175°; C18-C19-B20-O21 -55°, 0.0
3: H24-N1-C2-O3 -166°; N1-C2-C4-C5 -71°; C2-C4-C5-C6 -79°; C5-C6-S7-H28 23°; C18-C19-B20-O21 126°, 14.4
4: H24-N1-C2-O3 9°; N1-C2-C4-C5 -118°; C2-C4-C5-C6 94°; C5-C6-S7-H28 -43°; C18-C19-B20-O21 -157°, 53.8